**Computed vibrations (isolated molecules, harmonic)**

c1ncc2c(n1)CC[C@H]1NC[C@H]1CC2, C11H15N3

Frequencies (harmonic, cm-1): 59, 98, 127, 185, 211, 241, 270, 296, 316, 375, 410, 451, 497, 534, 568, 612, 665, 669, 729, 763, 768, 830, 844, 876, 899, 938, 948, 966, 1000, 1008, 1010, 1021, 1038, 1045, 1072, 1113, 1137, 1153, 1164, 1182, 1202, 1214, 1234, 1246, 1249, 1269, 1275, 1283, 1318, 1337, 1342, 1353, 1367, 1374, 1386, 1406, 1419, 1435, 1479, 1483, 1492, 1499, 1523, 1524, 1598, 1625, 2982, 3023, 3031, 3034, 3049, 3058, 3075, 3080, 3094, 3099, 3106, 3114, 3151, 3187, 3530
Zero-point energy: 158.2 kcal/mol
Entropy at 298.15 K (vibrations below 60 cm^-1 counted as 60): 431.3 J/(mol K)
Rotational constants (GHz): 1.308, 0.543, 0.482

c1ncc2c(n1)CC[C@H]1NC[C@@H]1CC2, C11H15N3

Frequencies (harmonic, cm-1): 65, 100, 135, 161, 198, 252, 283, 309, 346, 404, 421, 438, 482, 517, 542, 611, 626, 643, 735, 761, 799, 824, 866, 881, 921, 946, 950, 975, 1001, 1006, 1017, 1020, 1031, 1051, 1091, 1112, 1139, 1144, 1165, 1173, 1193, 1202, 1234, 1246, 1255, 1279, 1281, 1295, 1316, 1323, 1342, 1362, 1368, 1375, 1385, 1402, 1426, 1434, 1476, 1488, 1491, 1501, 1508, 1524, 1600, 1623, 2986, 3008, 3019, 3040, 3044, 3046, 3065, 3068, 3086, 3094, 3097, 3120, 3150, 3189, 3527
Zero-point energy: 158.1 kcal/mol
Entropy at 298.15 K (vibrations below 60 cm^-1 counted as 60): 430.4 J/(mol K)
Rotational constants (GHz): 1.290, 0.538, 0.456

O=C[C@H]1C[C@H](C(=O)O)CO1, C6H8O4

Frequencies (harmonic, cm-1): 21, 46, 64, 123, 190, 278, 339, 401, 463, 576, 583, 605, 676, 722, 780, 818, 866, 907, 950, 981, 992, 1076, 1092, 1112, 1128, 1166, 1214, 1245, 1252, 1305, 1320, 1326, 1358, 1379, 1401, 1422, 1501, 1526, 1782, 1819, 2951, 3011, 3063, 3092, 3101, 3146, 3158, 3771
Zero-point energy: 88.8 kcal/mol
Entropy at 298.15 K (vibrations below 60 cm^-1 counted as 60): 405.6 J/(mol K)
Rotational constants (GHz): 3.301, 0.803, 0.751

CC(=O)O/N=C(\F)[C@H]1C[C@H](N)[C@H]1N, C7H12FN3O2

Frequencies (harmonic, cm-1): 25, 30, 75, 87, 111, 114, 162, 175, 223, 253, 282, 304, 327, 355, 364, 442, 475, 538, 589, 611, 676, 707, 773, 797, 864, 871, 882, 896, 915, 951, 971, 1011, 1028, 1038, 1070, 1095, 1143, 1155, 1198, 1207, 1246, 1254, 1259, 1282, 1298, 1349, 1380, 1406, 1408, 1451, 1481, 1487, 1495, 1654, 1678, 1708, 1815, 3014, 3069, 3080, 3085, 3132, 3148, 3149, 3183, 3490, 3507, 3573, 3592
Zero-point energy: 126.5 kcal/mol
Entropy at 298.15 K (vibrations below 60 cm^-1 counted as 60): 489.0 J/(mol K)
Rotational constants (GHz): 1.833, 0.451, 0.419

O=C(Cc1ccc([N+](=O)[O-])cc1)C[C@H](O)[C@H]1CO1, C12H13NO5

Frequencies (harmonic, cm-1): 8, 22, 32, 50, 57, 66, 104, 128, 158, 200, 241, 278, 291, 318, 354, 367, 418, 420, 460, 486, 496, 529, 538, 614, 640, 647, 685, 720, 758, 800, 811, 842, 856, 872, 876, 883, 896, 957, 986, 992, 1001, 1005, 1037, 1062, 1093, 1114, 1126, 1134, 1163, 1172, 1189, 1198, 1201, 1228, 1260, 1272, 1309, 1314, 1328, 1338, 1348, 1386, 1390, 1422, 1448, 1456, 1473, 1475, 1530, 1535, 1585, 1648, 1655, 1766, 3008, 3063, 3067, 3124, 3127, 3131, 3146, 3186, 3188, 3226, 3234, 3234, 3764
Zero-point energy: 151.6 kcal/mol
Entropy at 298.15 K (vibrations below 60 cm^-1 counted as 60): 553.4 J/(mol K)
Rotational constants (GHz): 0.689, 0.204, 0.172